# Conformers of CC(=O)CC(O)(O)Cc1ccc(N)cc1 (calculated, gas phase, atoms numbered as in the SMILES, hydrogens last, from a machine-learned potential, ±0.1 kcal/mol)

{"conformer": "1", "shape": "C1-C2-C4-C5 -120°; C2-C4-C5-O6 -63°; C4-C5-O6-H21 42°; C4-C5-O7-H22 180°; C4-C5-C8-C9 -173°; hydrogen bond O6-H···O3 1.95 Å", "delta_e_kcal_per_mol": 0.00}
{"conformer": "2", "shape": "C1-C2-C4-C5 -124°; C2-C4-C5-O6 -61°; C4-C5-O6-H21 38°; C4-C5-O7-H22 -166°; C4-C5-C8-C9 53°; hydrogen bond O6-H···O3 1.90 Å", "delta_e_kcal_per_mol": 0.32}
{"conformer": "3", "shape": "C1-C2-C4-C5 -123°; C2-C4-C5-O6 58°; C4-C5-O6-H21 -161°; C4-C5-O7-H22 39°; C4-C5-C8-C9 -53°; hydrogen bond O7-H···O3 1.92 Å", "delta_e_kcal_per_mol": 0.81}
{"conformer": "4", "shape": "C1-C2-C4-C5 157°; C2-C4-C5-O6 64°; C4-C5-O6-H21 -57°; C4-C5-O7-H22 -161°; C4-C5-C8-C9 -43°; hydrogen bond O6-H···O3 2.04 Å", "delta_e_kcal_per_mol": 1.84}